## Computed reaction thermochemistry (gas phase, 298.15 K, machine-learned potential, ±0.02 eV)

reaction,type,heat of reaction (eV),Gibbs energy of reaction (eV)
COC(=O)C=C=CCCl + Cl = CC=C=CC(=O)OC + ClCl,reverse of the chlorination of a saturated carbon,1.148,1.129
CC(O)C=CC(F)(F)F = CC=C=CC(F)(F)F + O,reverse of the addition of water to the C=C bond,0.943,0.431
CC=CCC(F)F = CC=C=CC(F)F + [H][H],reverse of the hydrogenation of the C=C bond,1.824,1.433
CC=C=CC(C)C = CC=C=CC1CC1 + [H][H],reverse of the opening of the three-membered ring with hydrogen,1.628,1.278
C=C=CC1CO1 + CC = CC=C=CC1CO1 + C,reverse of the exchange of groups with methane,-0.193,-0.176
CC(O)C=CCC#N = CC=C=CCC#N + O,reverse of the addition of water to the C=C bond,0.954,0.445
CC=C=CCC(=O)OC + O = CC=C=CCC(=O)O + CO,reverse of the esterification with methanol,0.213,0.151
CC=CC(O)CCO = CC=C=CCCO + O,reverse of the addition of water to the C=C bond,0.975,0.463
CC=CC(Cl)CN = CC=C=CCN + Cl,reverse of the addition of hydrogen chloride to the C=C bond,1.187,0.704
CC=CCCO = CC=C=CCO + [H][H],reverse of the hydrogenation of the C=C bond,1.787,1.385
CC=C(Br)CCOC = CC=C=CCOC + Br,reverse of the addition of hydrogen bromide to the C=C bond,1.272,0.799
CC(=O)NC=C(Br)C(C)Br = CC=C=CNC(C)=O + BrBr,reverse of the addition of bromine to the C=C bond,1.902,1.370